# Calculated enthalpies of homolysis of CSCNC1CCCC1 (gas phase, 298.15 K, ±0.5 kcal/mol)

bond,radicals formed,enthalpy of homolysis (kcal/mol)
C-S,C[S] + [CH2]NC1CCCC1,66.8
C-S,[CH3] (methyl radical) + [S]CNC1CCCC1,73.1
C-N,[CH2]SC + [NH]C1CCCC1,77.1
C-N,CSC[NH] + [CH]1CCCC1,81.2
C-H,CS[CH]NC1CCCC1 + [H] (hydrogen atom),89.0
C-H,CSCN[C]1CCCC1 + [H] (hydrogen atom),90.3
C-H,[CH2]SCNC1CCCC1 + [H] (hydrogen atom),93.1
N-H,CSC[N]C1CCCC1 + [H] (hydrogen atom),95.0
C-H,CSCNC1C[CH]CC1 + [H] (hydrogen atom),96.3
C-H,CSCNC1[CH]CCC1 + [H] (hydrogen atom),97.3